# Computed bond lengths and angles (gas phase, atoms numbered as in the SMILES, hydrogens last)

## CO/C=C/[C@H]1C[C@H]1CF

bond,length (Å)
C1-O2,1.415
O2-C3,1.353
C3=C4,1.336
C4-C5,1.483
C5-C6,1.502
C6-C7,1.507
C7-C8,1.489
C8-F9,1.395
C7-C5,1.511
C1-H10,1.084
C1-H11,1.091
C1-H12,1.091
C3-H13,1.081
C4-H14,1.082
C5-H15,1.083
C6-H16,1.080
C6-H17,1.079
C7-H18,1.081
C8-H19,1.089
C8-H20,1.089

angle,value (degrees)
C1-O2-C3,115.7
O2-C3-C4,127.7
C3-C4-C5,122.3
C4-C5-C6,121.7
C4-C5-C7,120.7
C6-C5-C7,60.0
C5-C6-C7,60.3
C6-C7-C8,118.1
C6-C7-C5,59.7
C8-C7-C5,119.4
C7-C8-F9,110.1

## CO/C=C/[C@H]1C[C@@H]1CF

bond,length (Å)
C1-O2,1.414
O2-C3,1.353
C3=C4,1.336
C4-C5,1.482
C5-C6,1.502
C6-C7,1.506
C7-C8,1.488
C8-F9,1.392
C7-C5,1.506
C1-H10,1.084
C1-H11,1.091
C1-H12,1.091
C3-H13,1.081
C4-H14,1.081
C5-H15,1.084
C6-H16,1.080
C6-H17,1.079
C7-H18,1.081
C8-H19,1.090
C8-H20,1.091

angle,value (degrees)
C1-O2-C3,115.8
O2-C3-C4,127.8
C3-C4-C5,122.2
C4-C5-C6,121.4
C4-C5-C7,119.8
C6-C5-C7,60.1
C5-C6-C7,60.1
C6-C7-C8,118.1
C6-C7-C5,59.8
C8-C7-C5,119.1
C7-C8-F9,110.5

## CO/C=C\[C@H]1C[C@@H]1CF

bond,length (Å)
C1-O2,1.416
O2-C3,1.362
C3=C4,1.334
C4-C5,1.472
C5-C6,1.508
C6-C7,1.497
C7-C8,1.489
C8-F9,1.393
C7-C5,1.513
C1-H10,1.085
C1-H11,1.092
C1-H12,1.091
C3-H13,1.083
C4-H14,1.082
C5-H15,1.081
C6-H16,1.079
C6-H17,1.080
C7-H18,1.082
C8-H19,1.090
C8-H20,1.091

angle,value (degrees)
C1-O2-C3,113.8
O2-C3-C4,122.0
C3-C4-C5,124.3
C4-C5-C6,119.6
C4-C5-C7,119.1
C6-C5-C7,59.4
C5-C6-C7,60.4
C6-C7-C8,118.9
C6-C7-C5,60.1
C8-C7-C5,117.6
C7-C8-F9,110.6

## CO/C=C\[C@H]1C[C@@H]1COC

bond,length (Å)
C1-O2,1.416
O2-C3,1.363
C3=C4,1.334
C4-C5,1.471
C5-C6,1.507
C6-C7,1.499
C7-C8,1.502
C8-O9,1.412
O9-C10,1.412
C7-C5,1.511
C1-H11,1.085
C1-H12,1.091
C1-H13,1.092
C3-H14,1.084
C4-H15,1.082
C5-H16,1.081
C6-H17,1.080
C6-H18,1.081
C7-H19,1.083
C8-H20,1.099
C8-H21,1.090
C10-H22,1.092
C10-H23,1.086
C10-H24,1.095

angle,value (degrees)
C1-O2-C3,113.7
O2-C3-C4,121.8
C3-C4-C5,124.2
C4-C5-C6,120.2
C4-C5-C7,119.4
C6-C5-C7,59.6
C5-C6-C7,60.3
C6-C7-C8,119.0
C6-C7-C5,60.1
C8-C7-C5,119.5
C7-C8-O9,113.7
C8-O9-C10,113.1